Calculated bond strengths (gas phase, 298.15 K, ±0.5 kcal/mol)

**CC(=O)OC1CC(C=O)C(=O)O1**

{"bond": "C-C", "radicals_formed": "CC(=O)OC1C[CH]C(=O)O1 + formyl radical, [CH]=O", "bond_dissociation_enthalpy_kcal_per_mol": 77.6}
{"bond": "C-H", "radicals_formed": "CC(=O)OC1C[C](C=O)C(=O)O1 + hydrogen atom, [H]", "bond_dissociation_enthalpy_kcal_per_mol": 88.8}
{"bond": "C-O", "radicals_formed": "CC([O])=O + O=CC1C[CH]OC1=O", "bond_dissociation_enthalpy_kcal_per_mol": 91.6}
{"bond": "C-H", "radicals_formed": "CC(=O)OC1CC([C]=O)C(=O)O1 + hydrogen atom, [H]", "bond_dissociation_enthalpy_kcal_per_mol": 92.1}
{"bond": "C-C", "radicals_formed": "methyl radical, [CH3] + O=[C]OC1CC(C=O)C(=O)O1", "bond_dissociation_enthalpy_kcal_per_mol": 94.9}
{"bond": "C-O", "radicals_formed": "acetyl radical, C[C]=O + [O]C1CC(C=O)C(=O)O1", "bond_dissociation_enthalpy_kcal_per_mol": 98.1}
{"bond": "C-H", "radicals_formed": "[CH2]C(=O)OC1CC(C=O)C(=O)O1 + hydrogen atom, [H]", "bond_dissociation_enthalpy_kcal_per_mol": 98.6}
{"bond": "C-H", "radicals_formed": "CC(=O)OC1[CH]C(C=O)C(=O)O1 + hydrogen atom, [H]", "bond_dissociation_enthalpy_kcal_per_mol": 100.3}
{"bond": "C-H", "radicals_formed": "CC(=O)O[C]1CC(C=O)C(=O)O1 + hydrogen atom, [H]", "bond_dissociation_enthalpy_kcal_per_mol": 101.0}

**CC(=O)OC1CC(C=O)OC1=O**

{"bond": "C-C", "radicals_formed": "CC(=O)OC1C[CH]OC1=O + formyl radical, [CH]=O", "bond_dissociation_enthalpy_kcal_per_mol": 80.6}
{"bond": "C-O", "radicals_formed": "CC([O])=O + O=CC1C[CH]C(=O)O1", "bond_dissociation_enthalpy_kcal_per_mol": 81.6}
{"bond": "C-H", "radicals_formed": "CC(=O)OC1C[C](C=O)OC1=O + hydrogen atom, [H]", "bond_dissociation_enthalpy_kcal_per_mol": 84.8}
{"bond": "C-H", "radicals_formed": "CC(=O)OC1CC([C]=O)OC1=O + hydrogen atom, [H]", "bond_dissociation_enthalpy_kcal_per_mol": 91.8}
{"bond": "C-H", "radicals_formed": "CC(=O)O[C]1CC(C=O)OC1=O + hydrogen atom, [H]", "bond_dissociation_enthalpy_kcal_per_mol": 93.7}
{"bond": "C-C", "radicals_formed": "methyl radical, [CH3] + O=[C]OC1CC(C=O)OC1=O", "bond_dissociation_enthalpy_kcal_per_mol": 98.0}
{"bond": "C-H", "radicals_formed": "CC(=O)OC1[CH]C(C=O)OC1=O + hydrogen atom, [H]", "bond_dissociation_enthalpy_kcal_per_mol": 98.4}
{"bond": "C-H", "radicals_formed": "[CH2]C(=O)OC1CC(C=O)OC1=O + hydrogen atom, [H]", "bond_dissociation_enthalpy_kcal_per_mol": 99.9}
{"bond": "C-O", "radicals_formed": "acetyl radical, C[C]=O + [O]C1CC(C=O)OC1=O", "bond_dissociation_enthalpy_kcal_per_mol": 100.2}

**CC(=O)OC1CC(F)C(=O)O1**

{"bond": "C-O", "radicals_formed": "CC([O])=O + O=C1O[CH]CC1F", "bond_dissociation_enthalpy_kcal_per_mol": 91.3}
{"bond": "C-H", "radicals_formed": "CC(=O)OC1C[C](F)C(=O)O1 + hydrogen atom, [H]", "bond_dissociation_enthalpy_kcal_per_mol": 93.7}
{"bond": "C-C", "radicals_formed": "methyl radical, [CH3] + O=[C]OC1CC(F)C(=O)O1", "bond_dissociation_enthalpy_kcal_per_mol": 95.1}
{"bond": "C-O", "radicals_formed": "acetyl radical, C[C]=O + [O]C1CC(F)C(=O)O1", "bond_dissociation_enthalpy_kcal_per_mol": 98.0}
{"bond": "C-H", "radicals_formed": "[CH2]C(=O)OC1CC(F)C(=O)O1 + hydrogen atom, [H]", "bond_dissociation_enthalpy_kcal_per_mol": 99.0}
{"bond": "C-H", "radicals_formed": "CC(=O)O[C]1CC(F)C(=O)O1 + hydrogen atom, [H]", "bond_dissociation_enthalpy_kcal_per_mol": 100.7}
{"bond": "C-H", "radicals_formed": "CC(=O)OC1[CH]C(F)C(=O)O1 + hydrogen atom, [H]", "bond_dissociation_enthalpy_kcal_per_mol": 100.8}
{"bond": "C-F", "radicals_formed": "CC(=O)OC1C[CH]C(=O)O1 + fluorine atom, [F]", "bond_dissociation_enthalpy_kcal_per_mol": 103.5}

**CC(=O)OC1CC(F)OC1=O**

{"bond": "C-O", "radicals_formed": "CC([O])=O + O=C1[CH]CC(F)O1", "bond_dissociation_enthalpy_kcal_per_mol": 80.6}
{"bond": "C-H", "radicals_formed": "CC(=O)O[C]1CC(F)OC1=O + hydrogen atom, [H]", "bond_dissociation_enthalpy_kcal_per_mol": 92.7}
{"bond": "C-C", "radicals_formed": "methyl radical, [CH3] + O=[C]OC1CC(F)OC1=O", "bond_dissociation_enthalpy_kcal_per_mol": 96.0}
{"bond": "C-H", "radicals_formed": "[CH2]C(=O)OC1CC(F)OC1=O + hydrogen atom, [H]", "bond_dissociation_enthalpy_kcal_per_mol": 98.6}
{"bond": "C-O", "radicals_formed": "acetyl radical, C[C]=O + [O]C1CC(F)OC1=O", "bond_dissociation_enthalpy_kcal_per_mol": 100.7}
{"bond": "C-H", "radicals_formed": "CC(=O)OC1[CH]C(F)OC1=O + hydrogen atom, [H]", "bond_dissociation_enthalpy_kcal_per_mol": 101.3}
{"bond": "C-H", "radicals_formed": "CC(=O)OC1C[C](F)OC1=O + hydrogen atom, [H]", "bond_dissociation_enthalpy_kcal_per_mol": 102.0}
{"bond": "C-F", "radicals_formed": "CC(=O)OC1C[CH]OC1=O + fluorine atom, [F]", "bond_dissociation_enthalpy_kcal_per_mol": 117.4}

**CC(=O)OC1CC(N)C(=O)O1**

{"bond": "C-H", "radicals_formed": "CC(=O)OC1C[C](N)C(=O)O1 + hydrogen atom, [H]", "bond_dissociation_enthalpy_kcal_per_mol": 80.7}
{"bond": "C-N", "radicals_formed": "CC(=O)OC1C[CH]C(=O)O1 + amino radical, [NH2]", "bond_dissociation_enthalpy_kcal_per_mol": 81.8}
{"bond": "C-O", "radicals_formed": "CC([O])=O + NC1C[CH]OC1=O", "bond_dissociation_enthalpy_kcal_per_mol": 91.2}
{"bond": "C-C", "radicals_formed": "methyl radical, [CH3] + NC1CC(O[C]=O)OC1=O", "bond_dissociation_enthalpy_kcal_per_mol": 95.3}
{"bond": "C-O", "radicals_formed": "acetyl radical, C[C]=O + NC1CC([O])OC1=O", "bond_dissociation_enthalpy_kcal_per_mol": 97.5}
{"bond": "C-H", "radicals_formed": "[CH2]C(=O)OC1CC(N)C(=O)O1 + hydrogen atom, [H]", "bond_dissociation_enthalpy_kcal_per_mol": 98.6}
{"bond": "C-H", "radicals_formed": "CC(=O)OC1[CH]C(N)C(=O)O1 + hydrogen atom, [H]", "bond_dissociation_enthalpy_kcal_per_mol": 99.5}
{"bond": "C-H", "radicals_formed": "CC(=O)O[C]1CC(N)C(=O)O1 + hydrogen atom, [H]", "bond_dissociation_enthalpy_kcal_per_mol": 100.5}
{"bond": "N-H", "radicals_formed": "CC(=O)OC1CC([NH])C(=O)O1 + hydrogen atom, [H]", "bond_dissociation_enthalpy_kcal_per_mol": 100.6}

**CC(=O)OC1CC(OC(C)=O)C(=O)O1**

{"bond": "C-O", "radicals_formed": "CC(=O)OC1C[CH]C(=O)O1 + CC([O])=O", "bond_dissociation_enthalpy_kcal_per_mol": 81.1}
{"bond": "C-O", "radicals_formed": "CC([O])=O + CC(=O)OC1C[CH]OC1=O", "bond_dissociation_enthalpy_kcal_per_mol": 91.3}
{"bond": "C-H", "radicals_formed": "CC(=O)O[C]1CC(OC(C)=O)OC1=O + hydrogen atom, [H]", "bond_dissociation_enthalpy_kcal_per_mol": 92.9}
{"bond": "C-C", "radicals_formed": "methyl radical, [CH3] + CC(=O)OC1CC(O[C]=O)OC1=O", "bond_dissociation_enthalpy_kcal_per_mol": 95.0}
{"bond": "C-C", "radicals_formed": "CC(=O)OC1CC(O[C]=O)C(=O)O1 + methyl radical, [CH3]", "bond_dissociation_enthalpy_kcal_per_mol": 96.5}
{"bond": "C-O", "radicals_formed": "acetyl radical, C[C]=O + CC(=O)OC1CC([O])OC1=O", "bond_dissociation_enthalpy_kcal_per_mol": 97.7}
{"bond": "C-H", "radicals_formed": "[CH2]C(=O)OC1CC(OC(C)=O)C(=O)O1 + hydrogen atom, [H]", "bond_dissociation_enthalpy_kcal_per_mol": 98.6}
{"bond": "C-H", "radicals_formed": "[CH2]C(=O)OC1CC(OC(C)=O)OC1=O + hydrogen atom, [H]", "bond_dissociation_enthalpy_kcal_per_mol": 99.3}
{"bond": "C-H", "radicals_formed": "CC(=O)OC1[CH]C(OC(C)=O)C(=O)O1 + hydrogen atom, [H]", "bond_dissociation_enthalpy_kcal_per_mol": 99.7}
{"bond": "C-H", "radicals_formed": "CC(=O)O[C]1CC(OC(C)=O)C(=O)O1 + hydrogen atom, [H]", "bond_dissociation_enthalpy_kcal_per_mol": 100.5}
{"bond": "C-O", "radicals_formed": "CC(=O)OC1CC([O])C(=O)O1 + acetyl radical, C[C]=O", "bond_dissociation_enthalpy_kcal_per_mol": 100.6}

**CC(=O)OC1CC(S(C)(=O)=O)C(=O)O1**

{"bond": "C-S", "radicals_formed": "CC(=O)OC1C[CH]C(=O)O1 + C[S](=O)=O", "bond_dissociation_enthalpy_kcal_per_mol": 65.3}
{"bond": "C-S", "radicals_formed": "CC(=O)OC1CC([S](=O)=O)C(=O)O1 + methyl radical, [CH3]", "bond_dissociation_enthalpy_kcal_per_mol": 75.0}
{"bond": "C-O", "radicals_formed": "CC([O])=O + CS(=O)(=O)C1C[CH]OC1=O", "bond_dissociation_enthalpy_kcal_per_mol": 92.0}
{"bond": "C-C", "radicals_formed": "methyl radical, [CH3] + CS(=O)(=O)C1CC(O[C]=O)OC1=O", "bond_dissociation_enthalpy_kcal_per_mol": 95.4}
{"bond": "C-H", "radicals_formed": "CC(=O)OC1C[C](S(C)(=O)=O)C(=O)O1 + hydrogen atom, [H]", "bond_dissociation_enthalpy_kcal_per_mol": 97.2}
{"bond": "C-O", "radicals_formed": "acetyl radical, C[C]=O + CS(=O)(=O)C1CC([O])OC1=O", "bond_dissociation_enthalpy_kcal_per_mol": 97.3}
{"bond": "C-H", "radicals_formed": "[CH2]C(=O)OC1CC(S(C)(=O)=O)C(=O)O1 + hydrogen atom, [H]", "bond_dissociation_enthalpy_kcal_per_mol": 99.0}
{"bond": "C-H", "radicals_formed": "CC(=O)OC1[CH]C(S(C)(=O)=O)C(=O)O1 + hydrogen atom, [H]", "bond_dissociation_enthalpy_kcal_per_mol": 99.4}
{"bond": "C-H", "radicals_formed": "CC(=O)O[C]1CC(S(C)(=O)=O)C(=O)O1 + hydrogen atom, [H]", "bond_dissociation_enthalpy_kcal_per_mol": 101.4}
{"bond": "C-H", "radicals_formed": "[CH2]S(=O)(=O)C1CC(OC(C)=O)OC1=O + hydrogen atom, [H]", "bond_dissociation_enthalpy_kcal_per_mol": 105.0}

**CC(=O)OC1CC(S(C)(=O)=O)OC1=O**

{"bond": "C-S", "radicals_formed": "CC(=O)OC1C[CH]OC1=O + C[S](=O)=O", "bond_dissociation_enthalpy_kcal_per_mol": 69.4}
{"bond": "C-S", "radicals_formed": "CC(=O)OC1CC([S](=O)=O)OC1=O + methyl radical, [CH3]", "bond_dissociation_enthalpy_kcal_per_mol": 73.4}
{"bond": "C-O", "radicals_formed": "CC([O])=O + CS(=O)(=O)C1C[CH]C(=O)O1", "bond_dissociation_enthalpy_kcal_per_mol": 81.5}
{"bond": "C-H", "radicals_formed": "CC(=O)O[C]1CC(S(C)(=O)=O)OC1=O + hydrogen atom, [H]", "bond_dissociation_enthalpy_kcal_per_mol": 93.3}
{"bond": "C-C", "radicals_formed": "methyl radical, [CH3] + CS(=O)(=O)C1CC(O[C]=O)C(=O)O1", "bond_dissociation_enthalpy_kcal_per_mol": 97.0}
{"bond": "C-H", "radicals_formed": "CC(=O)OC1C[C](S(C)(=O)=O)OC1=O + hydrogen atom, [H]", "bond_dissociation_enthalpy_kcal_per_mol": 98.7}
{"bond": "C-H", "radicals_formed": "[CH2]C(=O)OC1CC(S(C)(=O)=O)OC1=O + hydrogen atom, [H]", "bond_dissociation_enthalpy_kcal_per_mol": 98.7}
{"bond": "C-H", "radicals_formed": "CC(=O)OC1[CH]C(S(C)(=O)=O)OC1=O + hydrogen atom, [H]", "bond_dissociation_enthalpy_kcal_per_mol": 99.7}
{"bond": "C-O", "radicals_formed": "acetyl radical, C[C]=O + CS(=O)(=O)C1CC([O])C(=O)O1", "bond_dissociation_enthalpy_kcal_per_mol": 101.1}
{"bond": "C-H", "radicals_formed": "[CH2]S(=O)(=O)C1CC(OC(C)=O)C(=O)O1 + hydrogen atom, [H]", "bond_dissociation_enthalpy_kcal_per_mol": 104.9}